# Conformers, calculated (gas phase, atoms numbered as in the SMILES, hydrogens last, machine-learned potential, ±0.1 kcal/mol)

## O/N=C/c1ccc(B(O)O)c(Cl)c1

conformer,shape,ΔE (kcal/mol)
1,H14-O1-N2-C3 -179°; N2-C3-C4-C5 -177°; C6-C7-B8-O9 -6°; C7-B8-O9-H18 179°; C7-B8-O10-H19 -180°,0.00
2,H14-O1-N2-C3 0°; N2-C3-C4-C5 0°; C6-C7-B8-O9 3°; C7-B8-O9-H18 -179°; C7-B8-O10-H19 180°,4.82

## O/N=C\c1ccc(B(O)O)c(Cl)c1

conformer,shape,ΔE (kcal/mol)
1,H14-O1-N2-C3 180°; N2-C3-C4-C5 -178°; C6-C7-B8-O9 3°; C7-B8-O9-H18 -179°; C7-B8-O10-H19 -1°,0.00
2,H14-O1-N2-C3 -180°; N2-C3-C4-C5 -1°; C6-C7-B8-O9 -2°; C7-B8-O9-H18 180°; C7-B8-O10-H19 1°,0.24
3,H14-O1-N2-C3 180°; N2-C3-C4-C5 180°; C6-C7-B8-O9 -31°; C7-B8-O9-H18 -7°; C7-B8-O10-H19 7°,4.07
4,H14-O1-N2-C3 180°; N2-C3-C4-C5 -179°; C6-C7-B8-O9 -178°; C7-B8-O9-H18 -180°; C7-B8-O10-H19 -179°,6.61

## C=C[C@H](OC(=O)C[C@H]1CO1)c1ccco1

conformer,shape,ΔE (kcal/mol)
1,C1-C2-C3-O4 -122°; C2-C3-O4-C5 155°; C3-O4-C5-O6 -2°; O4-C5-C7-C8 180°; C5-C7-C8-C9 95°,0.00
2,C1-C2-C3-O4 -121°; C2-C3-O4-C5 155°; C3-O4-C5-O6 -6°; O4-C5-C7-C8 -101°; C5-C7-C8-C9 86°,0.15
3,C1-C2-C3-O4 -3°; C2-C3-O4-C5 154°; C3-O4-C5-O6 -2°; O4-C5-C7-C8 180°; C5-C7-C8-C9 95°,0.21
4,C1-C2-C3-O4 -3°; C2-C3-O4-C5 156°; C3-O4-C5-O6 -6°; O4-C5-C7-C8 -88°; C5-C7-C8-C9 88°,0.31
5,C1-C2-C3-O4 -121°; C2-C3-O4-C5 152°; C3-O4-C5-O6 -4°; O4-C5-C7-C8 -55°; C5-C7-C8-C9 -143°,0.69